Proton affinities, calculated (gas phase, 298.15 K, ±0.5 kcal/mol)

CSC1(C#N)CCCO1

| ion formed | atom | proton affinity (kcal/mol) |
| --- | --- | --- |
| C[SH+]C1(C#N)CCCO1 | S | 193.3 |
| CSC1(C#[NH+])CCCO1 | N | 192.6 |
| CSC1(C#N)CCC[OH+]1 | O | 188.9 |

CC(=O)NCC(O)CBr

| ion formed | atom | proton affinity (kcal/mol) |
| --- | --- | --- |
| CC(=[OH+])NCC(O)CBr | O | 217.0 |